Conformers (computed, isolated molecules, atoms numbered as in the SMILES, hydrogens last, machine-learned potential, ±0.4 kJ/mol)

COC(=O)[C@H]1[C@H](S)[C@H](C(C)C)Cc2nc(S)nnc2[C@@H]1NN

{"conformer": "1", "shape": "C1-O2-C3-O4 3°; O2-C3-C5-C6 -55°; C5-C6-S7-H28 -33°; C6-C8-C9-C10 167°; N14-C15-S16-H39 180°", "energy_above_the_lowest_kj_per_mol": 0.0}
{"conformer": "2", "shape": "C1-O2-C3-O4 1°; O2-C3-C5-C6 109°; C5-C6-S7-H28 70°; C6-C8-C9-C10 -60°; N14-C15-S16-H39 0°", "energy_above_the_lowest_kj_per_mol": 4.5}
{"conformer": "3", "shape": "C1-O2-C3-O4 -2°; O2-C3-C5-C6 100°; C5-C6-S7-H28 70°; C6-C8-C9-C10 177°; N14-C15-S16-H39 -1°", "energy_above_the_lowest_kj_per_mol": 8.3}
{"conformer": "4", "shape": "C1-O2-C3-O4 3°; O2-C3-C5-C6 -72°; C5-C6-S7-H28 -60°; C6-C8-C9-C10 -180°; N14-C15-S16-H39 -180°", "energy_above_the_lowest_kj_per_mol": 14.2}
{"conformer": "5", "shape": "C1-O2-C3-O4 3°; O2-C3-C5-C6 -46°; C5-C6-S7-H28 -57°; C6-C8-C9-C10 46°; N14-C15-S16-H39 -179°", "energy_above_the_lowest_kj_per_mol": 17.0}

COC(=O)[C@H]1[C@H](S)[C@@H](C(C)C)Cc2nc(S)nnc2[C@@H]1NN

{"conformer": "1", "shape": "C1-O2-C3-O4 -6°; O2-C3-C5-C6 133°; C5-C6-S7-H28 65°; C6-C8-C9-C10 -172°; N14-C15-S16-H39 180°", "energy_above_the_lowest_kj_per_mol": 0.0}
{"conformer": "2", "shape": "C1-O2-C3-O4 -3°; O2-C3-C5-C6 127°; C5-C6-S7-H28 150°; C6-C8-C9-C10 -169°; N14-C15-S16-H39 -1°; hydrogen bond N22-H···N18 2.19 Å", "energy_above_the_lowest_kj_per_mol": 5.1}
{"conformer": "3", "shape": "C1-O2-C3-O4 0°; O2-C3-C5-C6 123°; C5-C6-S7-H28 -65°; C6-C8-C9-C10 45°; N14-C15-S16-H39 179°", "energy_above_the_lowest_kj_per_mol": 13.5}
{"conformer": "4", "shape": "C1-O2-C3-O4 1°; O2-C3-C5-C6 -42°; C5-C6-S7-H28 -70°; C6-C8-C9-C10 68°; N14-C15-S16-H39 -180°; hydrogen bond N22-H···O4 2.28 Å", "energy_above_the_lowest_kj_per_mol": 13.8}
{"conformer": "5", "shape": "C1-O2-C3-O4 -4°; O2-C3-C5-C6 125°; C5-C6-S7-H28 65°; C6-C8-C9-C10 -84°; N14-C15-S16-H39 179°", "energy_above_the_lowest_kj_per_mol": 15.6}